Computed positions (Å), relaxed molecules. Atoms in no particular order

atom x y z
H1 1.712 0.931 -1.148
H2 0.784 -1.882 -0.260
C3 -0.136 0.228 1.411
S4 -1.281 -1.127 -2.078
C5 1.278 -1.211 -0.948
C6 0.931 0.244 -0.847
H7 2.283 -1.488 -1.222
H8 0.427 -0.665 1.666
C9 0.026 0.764 0.203
H10 -1.828 0.047 -2.414
H11 -0.512 1.013 3.370
H12 -1.560 1.669 2.108
H13 -1.816 0.034 2.725
H14 0.870 -0.405 -2.967
H15 -0.531 1.662 -0.050
C16 0.409 -0.583 -2.006
C17 -1.057 0.769 2.457

Bonds of each atom but hydrogen, with their lengths:
C3: H8 1.086, C9 1.331, C17 1.495
S4: H10 1.338, C16 1.777
C5: H2 1.081, C6 1.499, H7 1.078, C16 1.506
C6: H1 1.083, C5 1.499, C9 1.481, C16 1.516
C9: C3 1.331, C6 1.481, H15 1.087
C16: S4 1.777, C5 1.506, C6 1.516, H14 1.081
C17: C3 1.495, H11 1.091, H12 1.088, H13 1.090

Double bond: C3=C9

SMILES: C/C=C/[C@H]1C[C@H]1S

Atoms in the order of the SMILES: C17, C3, C9, C6, C5, C16, S4

---

atom x y z
H1 -0.899 0.312 -1.849
H2 -1.179 -1.971 -2.834
H3 1.093 -1.121 -0.022
O4 -0.741 -0.544 0.704
H5 0.670 -0.452 -3.637
H6 0.823 -1.389 3.549
Si7 -1.419 2.230 1.058
C8 0.766 -0.902 -2.662
C9 0.997 1.016 0.048
H10 1.687 -0.786 2.029
C11 -0.336 -1.806 -2.182
H12 -2.338 1.712 0.027
H13 -1.689 3.676 1.217
H14 0.965 2.994 0.619
C15 0.356 -0.327 -0.182
C16 -0.172 -0.443 -1.583
C17 -0.436 -0.937 1.969
H18 1.778 -1.150 -2.375
C19 0.370 2.089 0.543
H20 2.035 1.086 -0.264
H21 -0.062 -2.651 -1.568
H22 -1.341 -1.167 2.512
H23 -1.697 1.579 2.351
C24 0.768 -1.044 2.529

Bonds of each atom but hydrogen, with their lengths:
O4: C15 1.427, C17 1.359
Si7: H12 1.475, H13 1.480, C19 1.867, H23 1.474
C8: H5 1.078, C11 1.504, C16 1.502, H18 1.081
C9: C15 1.506, C19 1.338, H20 1.086
C11: H2 1.078, C8 1.504, C16 1.498, H21 1.080
C15: H3 1.095, O4 1.427, C9 1.506, C16 1.502
C16: H1 1.081, C8 1.502, C11 1.498, C15 1.502
C17: O4 1.359, H22 1.080, C24 1.332
C19: Si7 1.867, C9 1.338, H14 1.086
C24: H6 1.078, H10 1.078, C17 1.332

Double bonds: C9=C19, C17=C24

SMILES: C=CO[C@H](/C=C\[SiH3])C1CC1

Atoms in the order of the SMILES: C24, C17, O4, C15, C9, C19, Si7, C16, C8, C11

---

atom x y z
C1 2.223 1.902 1.505
H2 2.721 0.795 3.285
F3 -2.819 1.230 -4.313
C4 -0.581 -1.260 1.127
H5 -1.333 -1.096 0.361
C6 0.461 0.891 0.205
H7 -1.060 -1.336 2.103
C8 0.620 -3.362 1.996
C9 0.401 -0.115 1.184
C10 -0.423 0.944 -0.983
O11 0.372 -2.894 -0.328
H12 -1.078 2.944 -0.557
H13 -0.250 -3.711 2.555
H14 1.464 2.705 -0.335
C15 0.157 -2.558 0.817
C16 -2.034 1.138 -3.226
H17 0.018 -1.041 -1.687
H18 1.215 -4.209 1.667
H19 -2.524 3.113 -2.575
H20 -1.421 -0.853 -3.701
C21 -1.957 2.219 -2.368
C22 2.093 0.852 2.406
C23 -1.335 -0.033 -3.003
C24 -0.527 -0.127 -1.875
H25 2.954 2.678 1.668
C26 -1.142 2.113 -1.246
H27 1.190 -2.713 2.661
C28 1.392 1.914 0.398
N29 1.204 -0.128 2.257

Bonds of each atom but hydrogen, with their lengths:
C1: C22 1.390, H25 1.078, C28 1.384
F3: C16 1.344
C4: H5 1.086, H7 1.090, C9 1.510, C15 1.525
C6: C9 1.405, C10 1.482, C28 1.397
C8: H13 1.091, C15 1.500, H18 1.086, H27 1.090
C9: C4 1.510, C6 1.405, N29 1.340
C10: C6 1.482, C24 1.398, C26 1.397
O11: C15 1.212
C15: C4 1.525, C8 1.500, O11 1.212
C16: F3 1.344, C21 1.382, C23 1.382
C21: C16 1.382, H19 1.079, C26 1.391
C22: C1 1.390, H2 1.082, N29 1.332
C23: C16 1.382, H20 1.080, C24 1.391
C24: C10 1.398, H17 1.081, C23 1.391
C26: C10 1.397, H12 1.081, C21 1.391
C28: C1 1.384, C6 1.397, H14 1.081
N29: C9 1.340, C22 1.332

Double bond: O11=C15
Aromatic bonds: C1:C22, C1:C28, C6:C9, C6:C28, C9:N29, C10:C24, C10:C26, C16:C21, C16:C23, C21:C26, C22:N29, C23:C24

SMILES: CC(=O)Cc1ncccc1-c1ccc(F)cc1

Atoms in the order of the SMILES: C8, C15, O11, C4, C9, N29, C22, C1, C28, C6, C10, C26, C21, C16, F3, C23, C24

---

atom x y z
C1 0.953 -0.585 -2.511
C2 -0.282 -0.242 -0.323
H3 1.758 1.594 -2.911
C4 -0.315 -0.005 1.021
H5 1.895 -1.028 -2.821
H6 0.126 -1.232 -2.797
C7 -1.626 0.323 3.069
H8 -1.210 -0.344 -0.864
H9 -0.721 0.445 3.646
C10 0.972 -0.345 -1.023
H11 1.543 0.053 1.108
O12 0.789 0.147 1.741
C13 -1.571 0.095 1.754
H14 -2.573 0.391 3.581
O15 2.064 -0.219 -0.452
H16 -2.471 -0.029 1.168
S17 0.668 0.981 -3.384

Bonds of each atom but hydrogen, with their lengths:
C1: H5 1.086, H6 1.088, C10 1.507, S17 1.815
C2: C4 1.365, H8 1.079, C10 1.440
C4: C2 1.365, O12 1.327, C13 1.458
C7: H9 1.080, C13 1.336, H14 1.079
C10: C1 1.507, C2 1.440, O15 1.239
O12: C4 1.327, H11 0.989
C13: C4 1.458, C7 1.336, H16 1.081
O15: C10 1.239
S17: C1 1.815, H3 1.337

Double bonds: C2=C4, C7=C13, C10=O15

SMILES: C=C/C(O)=C/C(=O)CS

Atoms in the order of the SMILES: C7, C13, C4, O12, C2, C10, O15, C1, S17

---

atom x y z
H1 2.495 0.385 0.515
H2 -3.464 -0.359 -0.140
H3 -1.315 2.999 1.429
P4 1.378 2.588 0.524
C5 -1.387 -1.599 -1.366
H6 2.171 0.973 2.156
C7 2.490 1.267 1.157
C8 0.313 -2.804 0.061
H9 1.710 -2.609 1.628
H10 1.084 -2.974 -0.685
H11 -0.645 -1.580 -2.168
C12 -1.097 -2.792 -0.437
C13 -1.374 -0.290 -0.627
H14 -0.068 -2.415 2.095
H15 0.707 0.060 -0.938
H16 -2.362 -1.745 -1.832
H17 3.503 1.663 1.225
C18 -1.334 2.082 0.857
C19 -2.539 0.192 -0.025
H20 2.089 1.711 -1.676
C21 0.673 -2.600 1.327
C22 2.010 2.688 -1.199
H23 -3.431 1.736 1.165
C24 -0.157 1.621 0.267
H25 1.348 3.319 -1.790
C26 -0.197 0.437 -0.474
H27 -1.295 -3.715 -0.987
H28 -1.786 -2.761 0.410
C29 -2.521 1.370 0.709
H30 2.996 3.152 -1.183

Bonds of each atom but hydrogen, with their lengths:
P4: C7 1.839, C22 1.838, C24 1.832
C5: H11 1.093, C12 1.540, C13 1.503, H16 1.090
C7: H1 1.091, P4 1.839, H6 1.089, H17 1.090
C8: H10 1.086, C12 1.495, C21 1.332
C12: C5 1.540, C8 1.495, H27 1.093, H28 1.092
C13: C5 1.503, C19 1.397, C26 1.392
C18: H3 1.081, C24 1.395, C29 1.392
C19: H2 1.083, C13 1.397, C29 1.388
C21: C8 1.332, H9 1.080, H14 1.083
C22: P4 1.838, H20 1.090, H25 1.089, H30 1.090
C24: P4 1.832, C18 1.395, C26 1.397
C26: C13 1.392, H15 1.084, C24 1.397
C29: C18 1.392, C19 1.388, H23 1.082

Double bond: C8=C21
Aromatic bonds: C13:C19, C13:C26, C18:C24, C18:C29, C19:C29, C24:C26

SMILES: C=CCCc1cccc(P(C)C)c1

Atoms in the order of the SMILES: C21, C8, C12, C5, C13, C19, C29, C18, C24, P4, C22, C7, C26

---

atom x y z
C1 1.265 1.007 -0.065
Br2 2.682 2.094 -0.165
C3 0.314 0.269 -0.004
H4 -1.741 -0.091 -0.259
F5 -0.675 -1.730 -0.704
C6 -0.847 -0.609 0.086
H7 -0.996 -0.941 1.112

Bonds of each atom but hydrogen, with their lengths:
C1: Br2 1.789, C3 1.205
Br2: C1 1.789
C3: C1 1.205, C6 1.458
F5: C6 1.382
C6: C3 1.458, H4 1.089, F5 1.382, H7 1.089

Triple bond: C1#C3

SMILES: FCC#CBr

Atoms in the order of the SMILES: F5, C6, C3, C1, Br2

---

atom x y z
H1 -1.150 0.626 2.114
C2 0.548 -0.199 3.238
C3 -0.670 2.499 -1.663
C4 -0.399 0.389 -0.504
H5 0.637 2.025 3.096
H6 -0.491 3.564 -1.713
C7 -1.381 1.863 -2.676
C8 -0.189 1.769 -0.583
C9 0.714 -1.573 0.540
H10 1.110 -1.499 -1.559
H11 -0.024 -0.171 4.153
H12 -1.759 2.432 -3.514
C13 0.098 -0.387 0.661
O14 0.188 -3.285 -1.019
C15 -1.614 0.495 -2.596
H16 -1.324 -1.300 -1.450
C17 0.934 1.109 2.608
C18 -0.143 0.248 1.986
H19 0.359 2.269 0.203
C20 -1.130 -0.238 -1.519
H21 0.535 -3.794 -1.754
H22 -2.180 -0.004 -3.371
C23 1.109 -2.224 -0.744
H24 1.882 1.141 2.093
H25 0.968 -2.119 1.440
H26 1.257 -1.008 3.175
H27 2.119 -2.630 -0.643

Bonds of each atom but hydrogen, with their lengths:
C2: H11 1.079, C17 1.502, C18 1.498, H26 1.078
C3: H6 1.081, C7 1.391, C8 1.389
C4: C8 1.398, C13 1.485, C20 1.399
C7: C3 1.391, H12 1.081, C15 1.390
C8: C3 1.389, C4 1.398, H19 1.081
C9: C13 1.342, C23 1.493, H25 1.083
C13: C4 1.485, C9 1.342, C18 1.489
O14: H21 0.959, C23 1.432
C15: C7 1.390, C20 1.390, H22 1.082
C17: C2 1.502, H5 1.080, C18 1.513, H24 1.079
C18: H1 1.083, C2 1.498, C13 1.489, C17 1.513
C20: C4 1.399, C15 1.390, H16 1.082
C23: C9 1.493, H10 1.091, O14 1.432, H27 1.093

Double bond: C9=C13
Aromatic bonds: C3:C7, C3:C8, C4:C8, C4:C20, C7:C15, C15:C20

SMILES: OC/C=C(\c1ccccc1)C1CC1

Atoms in the order of the SMILES: O14, C23, C9, C13, C4, C20, C15, C7, C3, C8, C18, C2, C17

---

atom x y z
C1 -1.256 -0.569 1.518
C2 0.970 0.493 1.363
H3 0.219 -0.987 0.033
C4 1.733 1.182 -3.203
H5 -2.539 -3.331 2.090
N6 -0.726 0.852 -0.355
C7 -0.094 1.118 -1.558
H8 -1.727 0.789 -0.437
O9 0.906 1.968 -4.063
H10 2.887 0.323 2.224
H11 -1.630 0.286 2.087
C12 -0.160 -0.107 0.575
C13 1.157 0.779 -1.901
C14 2.123 -0.126 1.604
H15 -3.360 -0.868 0.702
H16 -0.692 1.684 -2.262
H17 -3.082 -1.887 2.962
C18 2.082 2.573 -3.515
H19 2.334 -1.100 1.182
H20 -2.108 -1.949 0.054
H21 2.290 0.414 -3.730
C22 -2.433 -1.388 0.932
H23 -0.215 -2.419 2.013
H24 0.773 1.476 1.779
H25 2.858 2.791 -4.238
C26 -2.393 -2.261 2.206
H27 1.892 3.327 -2.761
H28 1.799 0.221 -1.236
H29 -0.658 -1.530 3.480
C30 -0.956 -1.754 2.459

Bonds of each atom but hydrogen, with their lengths:
C1: H11 1.093, C12 1.518, C22 1.549, C30 1.543
C2: C12 1.503, C14 1.331, H24 1.085
C4: O9 1.429, C13 1.480, C18 1.468, H21 1.085
N6: C7 1.385, H8 1.006, C12 1.451
C7: N6 1.385, C13 1.341, H16 1.083
O9: C4 1.429, C18 1.432
C12: C1 1.518, C2 1.503, H3 1.101, N6 1.451
C13: C4 1.480, C7 1.341, H28 1.080
C14: C2 1.331, H10 1.082, H19 1.082
C18: C4 1.468, O9 1.432, H25 1.083, H27 1.083
C22: C1 1.549, H15 1.087, H20 1.091, C26 1.545
C26: H5 1.086, H17 1.089, C22 1.545, C30 1.545
C30: C1 1.543, H23 1.091, C26 1.545, H29 1.087

Double bonds: C2=C14, C7=C13

SMILES: C=C[C@H](N/C=C/[C@@H]1CO1)C1CCC1

Atoms in the order of the SMILES: C14, C2, C12, N6, C7, C13, C4, C18, O9, C1, C30, C26, C22